# C52 fullerenes with a closed shell (±17 kJ/mol), calculated

cage,pairs of pentagons that share an edge,roundness (shortest over longest axis),energy above the lowest C52 cage with a closed shell (kJ/mol)
C52 no. 285,8,0.78,305
C52 no. 143,9,0.68,366
C52 no. 326,7,0.79,199
C52 no. 201,10,0.73,437
C52 no. 36,12,0.58,743
C52 no. 95,9,0.65,423
C52 no. 302,9,0.83,306
C52 no. 172,8,0.72,238
C52 no. 34,11,0.62,625
C52 no. 5,14,0.53,856
C52 no. 44,12,0.68,547
C52 no. 179,14,0.54,796
C52 no. 227,9,0.69,423
C52 no. 317,8,0.75,284
C52 no. 189,10,0.67,507
C52 no. 359,9,0.78,358
C52 no. 175,9,0.71,310
C52 no. 339,8,0.74,228
C52 no. 41,12,0.65,570
C52 no. 299,9,0.87,284

* * *

# Isomers of C42 with a closed shell (±0.17 eV)

cage        pairs of pentagons that share an edge  roundness (shortest over longest axis)  energy above the lowest C42 cage with a closed shell (eV)
C42 no. 25  11                                     0.76                                    2.07
C42 no. 10  13                                     0.69                                    3.36
C42 no. 6   13                                     0.67                                    3.98
C42 no. 7   14                                     0.66                                    4.51

* * *

# Isomers of C52 with a closed shell (machine-learned potential, ±0.17 eV)

cage         pairs of pentagons that share an edge  roundness (shortest over longest axis)  energy above the lowest C52 cage with a closed shell (eV)
C52 no. 343  7                                      0.79                                    1.57
C52 no. 419  7                                      0.84                                    2.06
C52 no. 408  7                                      0.81                                    2.22
C52 no. 428  8                                      0.75                                    3.10
C52 no. 308  9                                      0.77                                    3.84
C52 no. 74   10                                     0.76                                    4.38
C52 no. 7    13                                     0.57                                    7.36